Effects of one substituent (computed, isolated molecules, 298.15 K, machine-learned potential, ±2 kJ/mol)

Bond dissociation enthalpy

substituent      molecule                      product                                bond dissociation enthalpy (kJ/mol)
aminomethyl      NCCCCC[N+](=O)[O-]            NCCCC[CH][N+](=O)[O-] + [H]            406
vinyl            C=CCCCC[N+](=O)[O-]           C=CCCC[CH][N+](=O)[O-] + [H]           404
amino            NCCCC[N+](=O)[O-]             NCCC[CH][N+](=O)[O-] + [H]             402
tert-butyl       CC(C)(C)CCCC[N+](=O)[O-]      CC(C)(C)CCC[CH][N+](=O)[O-] + [H]      405
methylthio       CSCCCC[N+](=O)[O-]            CSCCC[CH][N+](=O)[O-] + [H]            394
ethyl            CCCCCC[N+](=O)[O-]            CCCCC[CH][N+](=O)[O-] + [H]            403
cyano            N#CCCCC[N+](=O)[O-]           N#CCCC[CH][N+](=O)[O-] + [H]           407
hydroxymethyl    O=[N+]([O-])CCCCCO            O=[N+]([O-])[CH]CCCCO + [H]            405
carbamoyl        NC(=O)CCCC[N+](=O)[O-]        NC(=O)CCC[CH][N+](=O)[O-] + [H]        402
cyclopropyl      O=[N+]([O-])CCCCC1CC1         O=[N+]([O-])[CH]CCCC1CC1 + [H]         405
fluoro           O=[N+]([O-])CCCCF             O=[N+]([O-])[CH]CCCF + [H]             407
methoxy          COCCCC[N+](=O)[O-]            COCCC[CH][N+](=O)[O-] + [H]            398
carboxy          O=C(O)CCCC[N+](=O)[O-]        O=C(O)CCC[CH][N+](=O)[O-] + [H]        404
dimethylamino    CN(C)CCCC[N+](=O)[O-]         CN(C)CCC[CH][N+](=O)[O-] + [H]         394
methoxycarbonyl  COC(=O)CCCC[N+](=O)[O-]       COC(=O)CCC[CH][N+](=O)[O-] + [H]       404
isopropyl        CC(C)CCCC[N+](=O)[O-]         CC(C)CCC[CH][N+](=O)[O-] + [H]         406
methyl           CCCCC[N+](=O)[O-]             CCCC[CH][N+](=O)[O-] + [H]             403
bromo            O=[N+]([O-])CCCCBr            O=[N+]([O-])[CH]CCCBr + [H]            406
phenyl           O=[N+]([O-])CCCCc1ccccc1      O=[N+]([O-])[CH]CCCc1ccccc1 + [H]      403
nitro            O=[N+]([O-])CCCC[N+](=O)[O-]  O=[N+]([O-])[CH]CCC[N+](=O)[O-] + [H]  407

Deprotonation enthalpy

substituent      molecule             product                  deprotonation enthalpy (kJ/mol)
methylsulfonyl   CS(=O)(=O)CCCCCCO    CS(=O)(=O)[CH-]CCCCCO    1503
cyano            N#CCCCCCCO           N#C[CH-]CCCCCO           1524
methoxycarbonyl  COC(=O)CCCCCCO       COC(=O)[CH-]CCCCCO       1513
formyl           O=CCCCCCCO           O=C[CH-]CCCCCO           1474
nitro            O=[N+]([O-])CCCCCCO  O=[N+]([O-])[CH-]CCCCCO  1444
acetyl           CC(=O)CCCCCCO        CC(=O)[CH-]CCCCCO        1487
carbamoyl        NC(=O)CCCCCCO        NC(=O)[CH-]CCCCCO        1560
carboxy          O=C(O)CCCCCCO        O=C(O)[CH-]CCCCCO        1489

Proton affinity

substituent     molecule                                product                              proton affinity (kJ/mol)
aminomethyl     NCc1ccc(Cc2ccccc2)nc1                   NCc1ccc(Cc2ccccc2)[nH+]c1            991
nitro           O=[N+]([O-])c1ccc(Cc2ccccc2)nc1         O=[N+]([O-])c1ccc(Cc2ccccc2)[nH+]c1  918
amino           Nc1ccc(Cc2ccccc2)nc1                    Nc1ccc(Cc2ccccc2)[nH+]c1             989
cyclopropyl     c1ccc(Cc2ccc(C3CC3)cn2)cc1              c1ccc(Cc2ccc(C3CC3)c[nH+]2)cc1       985
H               2-benzylpyridine (c1ccc(Cc2ccccn2)cc1)  c1ccc(Cc2cccc[nH+]2)cc1              970
dimethylamino   CN(C)c1ccc(Cc2ccccc2)nc1                CN(C)c1ccc(Cc2ccccc2)[nH+]c1         1006
mercapto        Sc1ccc(Cc2ccccc2)nc1                    Sc1ccc(Cc2ccccc2)[nH+]c1             964
carboxy         O=C(O)c1ccc(Cc2ccccc2)nc1               O=C(O)c1ccc(Cc2ccccc2)[nH+]c1        952
ethynyl         C#Cc1ccc(Cc2ccccc2)nc1                  C#Cc1ccc(Cc2ccccc2)[nH+]c1           961
acetoxy         CC(=O)Oc1ccc(Cc2ccccc2)nc1              CC(=O)Oc1ccc(Cc2ccccc2)[nH+]c1       972
vinyl           C=Cc1ccc(Cc2ccccc2)nc1                  C=Cc1ccc(Cc2ccccc2)[nH+]c1           976
bromo           Brc1ccc(Cc2ccccc2)nc1                   Brc1ccc(Cc2ccccc2)[nH+]c1            950
isopropyl       CC(C)c1ccc(Cc2ccccc2)nc1                CC(C)c1ccc(Cc2ccccc2)[nH+]c1         986
tert-butyl      CC(C)(C)c1ccc(Cc2ccccc2)nc1             CC(C)(C)c1ccc(Cc2ccccc2)[nH+]c1      991
hydroxy         Oc1ccc(Cc2ccccc2)nc1                    Oc1ccc(Cc2ccccc2)[nH+]c1             969
acetyl          CC(=O)c1ccc(Cc2ccccc2)nc1               CC(=O)c1ccc(Cc2ccccc2)[nH+]c1        957
methylthio      CSc1ccc(Cc2ccccc2)nc1                   CSc1ccc(Cc2ccccc2)[nH+]c1            978
cyano           N#Cc1ccc(Cc2ccccc2)nc1                  N#Cc1ccc(Cc2ccccc2)[nH+]c1           920
methylsulfonyl  CS(=O)(=O)c1ccc(Cc2ccccc2)nc1           CS(=O)(=O)c1ccc(Cc2ccccc2)[nH+]c1    937
acetamido       CC(=O)Nc1ccc(Cc2ccccc2)nc1              CC(=O)Nc1ccc(Cc2ccccc2)[nH+]c1       985